## Reaction thermochemistry, calculated (gas phase, 298.15 K, from a machine-learned potential, ±0.8 kcal/mol)

| reaction | type | heat of reaction (kcal/mol) |
| --- | --- | --- |
| C=CC(CCl)SC=CC#N + C=CC=C ⇌ C=CC(CCl)SC1CC=CCC1C#N | Diels-Alder reaction with 1,3-butadiene | -38.7 |
| C=CC(CCl)SC=CC#N + [H][H] ⇌ C=CC(CCl)SCCC#N | hydrogenation of the C=C bond | -26.4 |
| C=CC(CCl)SC=CC#N + O ⇌ CC(O)C(CCl)SC=CC#N | addition of water to the C=C bond | -12.4 |
| C=CC(CCl)SC=CC#N + C ⇌ C=CC + N#CC=CSCCCl | exchange of groups with methane | 3.6 |
| C=CC(CCl)SC=CC#N ⇌ C=CC(=C)SC=CC#N + Cl | loss of hydrogen chloride | 9.6 |
| C=CC(CCl)SC=CC#N + O ⇌ C=CC(CCl)SC=CC(N)=O | addition of water to the C≡N bond | -18.2 |
| C=CC(CCl)SC=CC#N + ClCl ⇌ C=CC(SC=CC#N)C(Cl)Cl + Cl | chlorination of a saturated carbon | -24.7 |
| C=CC(CCl)SC=CC#N + O ⇌ C=CC(CO)SC=CC#N + Cl | exchange of chlorine for hydroxyl | 4.6 |
| C=CC(CCl)SC=CCl + C=CC=C ⇌ C=CC(CCl)SC1CC=CCC1Cl | Diels-Alder reaction with 1,3-butadiene | -41.6 |
| C=CC(CCl)SC=CCl + [H][H] ⇌ CCC(CCl)SC=CCl | hydrogenation of the C=C bond | -30.5 |
| C=CC(CCl)SC=CCl + Br ⇌ C=CC(CCl)SCC(Cl)Br | addition of hydrogen bromide to the C=C bond | -12.4 |
| C=CC(CCl)SC=CCl + OO ⇌ C=CC(CCl)S(=O)C=CCl + O | oxidation of the sulfur atom with hydrogen peroxide | -48.8 |
| C=CC(CCl)SC=CCl ⇌ C=CC(=C)SC=CCl + Cl | loss of hydrogen chloride | 9.7 |
| C=CC(CCl)SC=CCl + C ⇌ C=CC(C)SC=CCl + CCl | exchange of groups with methane | 2.4 |
| C=CC(CCl)SC=CCl + Cl ⇌ C=CC(CCl)SCC(Cl)Cl | addition of hydrogen chloride to the C=C bond | -11.6 |
| C=CC(CCl)SC=CCl + O ⇌ C=CC(CCl)SC(O)CCl | addition of water to the C=C bond | -11.7 |
| C=CC(CF)SC=Cc1ccncc1 + C ⇌ C=CC + FCCSC=Cc1ccncc1 | exchange of groups with methane | 3.3 |
| C=CC(CF)SC=Cc1ccncc1 + C=CC=C ⇌ FCC(SC=Cc1ccncc1)C1CC=CCC1 | Diels-Alder reaction with 1,3-butadiene | -40.0 |
| C=CC(CF)SC=Cc1ccncc1 + O ⇌ C=CC(CF)SCC(O)c1ccncc1 | addition of water to the C=C bond | -7.3 |
| C=CC(CF)SC=Cc1ccncc1 + O[N+](=O)[O-] ⇌ C=CC(CF)SC=Cc1ccncc1[N+](=O)[O-] + O | nitration of the aromatic ring with nitric acid | -25.0 |
| C=CC(CF)SC=Cc1ccncc1 + ClCl ⇌ C=CC(CF)SC=Cc1ccnc(Cl)c1 + Cl | chlorination of the aromatic ring | -31.3 |
| C=CC(CF)SC=Cc1ccncc1 + Cl ⇌ C=CC(CF)SC(Cl)Cc1ccncc1 | addition of hydrogen chloride to the C=C bond | -10.4 |
| C=CC(CF)SC=Cc1ccncc1 + Cl ⇌ C=CC(CF)SCC(Cl)c1ccncc1 | addition of hydrogen chloride to the C=C bond | -10.6 |
| C=CC(CF)SC=Cc1ccncc1 + C=CC=C ⇌ C=CC(CF)SC1CC=CCC1c1ccncc1 | Diels-Alder reaction with 1,3-butadiene | -36.9 |
| C=CC(CN)SC=Cc1ccc([N+](=O)[O-])cc1 + ClCl ⇌ C=CC(SC=Cc1ccc([N+](=O)[O-])cc1)C(N)Cl + Cl | chlorination of a saturated carbon | -33.7 |
| C=CC(CN)SC=Cc1ccc([N+](=O)[O-])cc1 + ClCl ⇌ C=CC(CN)SC=Cc1ccc([N+](=O)[O-])c(Cl)c1 + Cl | chlorination of the aromatic ring | -22.3 |
| C=CC(CN)SC=Cc1ccc([N+](=O)[O-])cc1 + BrBr ⇌ NCC(SC=Cc1ccc([N+](=O)[O-])cc1)C(Br)CBr | addition of bromine to the C=C bond | -28.6 |
| C=CC(CN)SC=Cc1ccc([N+](=O)[O-])cc1 + OO ⇌ C=CC(CN)S(=O)C=Cc1ccc([N+](=O)[O-])cc1 + O | oxidation of the sulfur atom with hydrogen peroxide | -48.8 |
| C=CC(CN)SC=Cc1ccc([N+](=O)[O-])cc1 + Br ⇌ C=CC(CN)SCC(Br)c1ccc([N+](=O)[O-])cc1 | addition of hydrogen bromide to the C=C bond | -14.5 |
| C=CC(CN)SC=Cc1ccc([N+](=O)[O-])cc1 + BrBr ⇌ C=CC(CN)SC(Br)C(Br)c1ccc([N+](=O)[O-])cc1 | addition of bromine to the C=C bond | -22.1 |
| C=CC(CN)SC=Cc1ccc([N+](=O)[O-])cc1 + ClCl ⇌ C=CC(Cl)(CN)SC=Cc1ccc([N+](=O)[O-])cc1 + Cl | chlorination of a saturated carbon | -29.6 |
| C=CC(CN)SC=Cc1ccc([N+](=O)[O-])cc1 + [H][H] ⇌ CCC(CN)SC=Cc1ccc([N+](=O)[O-])cc1 | hydrogenation of the C=C bond | -29.7 |
| C=CC(CO)SC=CC(=O)OC + O ⇌ C=CC(CO)SC(O)CC(=O)OC | addition of water to the C=C bond | -11.4 |
| C=CC(CO)SC=CC(=O)OC + Br ⇌ COC(=O)C=CSC(CO)CCBr | addition of hydrogen bromide to the C=C bond | -16.9 |
| C=CC(CO)SC=CC(=O)OC + C ⇌ C=CC(CO)SC=CC + COC=O | exchange of groups with methane | 10.9 |
| C=CC(CO)SC=CC(=O)OC ⇌ C=CC(C=O)SC=CC(=O)OC + [H][H] | loss of hydrogen from the alcohol | 20.1 |
| C=CC(CO)SC=CC(=O)OC + C=CC=C ⇌ COC(=O)C=CSC(CO)C1CC=CCC1 | Diels-Alder reaction with 1,3-butadiene | -39.0 |
| C=CC(CO)SC=CC(=O)OC + BrBr ⇌ COC(=O)C=CSC(CO)C(Br)CBr | addition of bromine to the C=C bond | -27.6 |
| C=CC(CO)SC=CC(=O)OC + BrBr ⇌ C=CC(CO)SC(Br)C(Br)C(=O)OC | addition of bromine to the C=C bond | -19.2 |
| C=CC(CO)SC=CC(=O)OC + C=CC=C ⇌ C=CC(CO)SC1CC=CCC1C(=O)OC | Diels-Alder reaction with 1,3-butadiene | -37.5 |